Computed reaction thermochemistry (isolated molecules, 298.15 K, ±0.03 eV)

reaction	type	ΔH (eV)	Gibbs energy of reaction (eV)
C[Si](C)(C)CC(N)C#N + chlorine (ClCl) = C[Si](C)(CCl)CC(N)C#N + hydrogen chloride (Cl)	chlorination of a saturated carbon	-1.094	-1.063
C[Si](C)(C)CC(N)C#N + methane (C) = hydrogen cyanide (C#N) + CC(N)C[Si](C)(C)C	exchange of groups with methane	0.360	0.349
C[Si](C)(C)CC(N)C#N + chlorine (ClCl) = C[Si](C)(C)C(Cl)C(N)C#N + hydrogen chloride (Cl)	chlorination of a saturated carbon	-1.219	-1.178
C[Si](C)(C)CC(N)C#N + methane (C) = acetonitrile (CC#N) + C[Si](C)(C)CCN	exchange of groups with methane	0.155	0.099
C[Si](C)(C)CC(N)C#N + water (O) = C[Si](C)(C)CC(N)C(N)=O	addition of water to the C≡N bond	-0.858	-0.341